## Calculated geometry (isolated molecules, Å, at the energy minimum)

15
C5H6N4
N 0.555 3.518 -0.794
N 0.237 2.381 -1.591
N 0.450 -2.913 1.332
H 0.742 2.404 -2.459
C 0.178 1.179 -0.989
H -2.209 -1.240 0.267
C -0.925 -2.811 1.213
H 1.209 3.247 -0.069
N -0.070 -1.042 0.253
C 0.926 -1.848 0.754
H -1.577 -3.567 1.612
C -1.269 -1.672 0.554
C 0.090 0.134 -0.392
H -0.300 3.809 -0.339
H 1.962 -1.578 0.649
SMILES: NNC#Cn1ccnc1

17
C5H8O4
H 1.239 -2.719 -0.092
O 2.186 -0.814 -1.544
O 2.490 -1.078 -0.144
O -0.288 0.074 0.665
H -2.590 2.368 1.013
H -0.660 -1.430 -0.691
C 0.940 -0.135 -1.455
C -1.286 0.881 0.250
C 1.285 -1.695 0.281
C 0.181 -0.846 -0.329
H 0.464 -0.222 -2.427
O -1.736 0.842 -0.866
H 1.089 0.913 -1.193
H -1.956 1.239 2.241
H -0.909 2.487 1.583
C -1.724 1.806 1.343
H 1.275 -1.672 1.367
SMILES: CC(=O)OC1COOC1

28
C9H16N2S
H 3.193 -0.196 0.296
C 0.168 0.037 -0.365
H 1.645 -0.026 -1.986
H -3.015 -1.089 0.533
C 2.283 0.013 0.857
H 2.509 -0.156 1.907
C 0.316 1.364 0.366
C 1.119 -0.899 0.401
H 2.293 1.881 -0.275
H -1.818 0.367 -1.040
H -2.601 0.397 2.519
C -2.009 -0.728 0.758
S -0.500 1.283 1.996
H -2.694 1.302 1.012
H 0.216 0.972 -2.321
H -0.813 -2.349 -0.975
C -2.107 0.565 1.563
C 1.820 1.468 0.617
C 0.567 0.054 -1.840
H -0.089 2.205 -0.199
H 2.059 2.131 1.448
H -1.500 -1.499 1.340
N -0.108 -1.154 -2.389
H 1.459 -1.715 -0.235
H 0.627 -1.331 1.270
H -0.572 -0.913 -3.253
N -1.175 -1.544 -1.476
C -1.274 -0.439 -0.528
SMILES: C1C[C@@H]2SCC[C@@H]3NNC[C@]32C1

28
C9H16N2S
C 0.912 -0.754 -2.508
H -1.254 -2.931 0.819
C 0.358 0.648 -2.113
H 0.351 2.443 1.815
C 0.049 0.128 0.338
S 1.229 -1.927 -1.115
C -1.803 -0.885 1.482
H -0.729 0.672 -2.198
H 1.604 2.780 -0.446
C 0.939 0.520 1.520
N 1.103 1.988 1.315
H -1.783 -0.731 2.559
C -1.402 0.424 0.729
H -2.816 -1.186 1.223
H -0.041 -2.161 1.845
C -0.778 -1.983 1.061
C 0.803 0.935 -0.699
H 0.751 1.383 -2.816
C -0.148 -1.305 -0.139
H -1.509 1.308 1.355
N 0.793 2.273 -0.114
H 0.497 0.350 2.501
H 1.879 -0.647 -2.996
H -0.952 -1.242 -0.881
H 1.829 0.544 -0.653
H 0.236 -1.242 -3.207
H 1.907 0.021 1.477
H -2.025 0.573 -0.153
SMILES: C1C[C@@H]2SCC[C@H]3NNC[C@]23C1